Tautomeric equilibria (calculated, isolated molecules, 298.15 K, from a machine-learned potential, ±0.018 eV)

tautomer A: tautomer B; ΔH (A to B) (eV); ΔG (A to B) (eV); B at equilibrium (%)
CC(C)c1cc(O)on1: CC(C)c1cc(=O)o[nH]1; -0.007; 0.005; 46
CC(C)c1cc(O)on1: CC(C)C1=NOC(=O)C1; -0.243; -0.247; >99
CC(C)c1cc(S)no1: CC(C)c1cc(=S)[nH]o1; 0.369; 0.387; <1
CC(C)c1cc(S)on1: CC(C)c1cc(=S)o[nH]1; 0.412; 0.469; <1
CC(C)c1cc(S)on1: CC(C)C1=NOC(=S)C1; 0.251; 0.291; <1
CCc1cc(OC(C)=O)on1: C=C(O)Oc1cc(CC)no1; 1.143; 1.154; <1